Enthalpies of homolysis of NCN1CC(O)CC1=O, calculated (gas phase, 298.15 K, ±2 kJ/mol)

| bond | radicals formed | enthalpy of homolysis (kJ/mol) |
| --- | --- | --- |
| O-H | NCN1CC([O])CC1=O + hydrogen atom ([H]) | 445 |
| N-H | [NH]CN1CC(O)CC1=O + hydrogen atom ([H]) | 424 |
| C-H | NCN1CC(O)[CH]C1=O + hydrogen atom ([H]) | 407 |
| C-H | NCN1C[C](O)CC1=O + hydrogen atom ([H]) | 398 |
| C-O | NCN1C[CH]CC1=O + hydroxyl radical ([OH]) | 393 |
| C-H | N[CH]N1CC(O)CC1=O + hydrogen atom ([H]) | 389 |
| C-H | NCN1[CH]C(O)CC1=O + hydrogen atom ([H]) | 386 |
| C-N | [CH2]N + O=C1CC(O)C[N]1 | 380 |
| C-N | amino radical ([NH2]) + [CH2]N1CC(O)CC1=O | 341 |